Computed bond dissociation enthalpies (gas phase, 298.15 K, some bonds left out, ±0.5 kcal/mol)

CN(C)C1COC(CO)C1

| bond | radicals formed | bond dissociation enthalpy (kcal/mol) |
| --- | --- | --- |
| C-N | [CH3] (methyl radical) + C[N]C1COC(CO)C1 | 79.1 |
| C-N | C[N]C + OCC1C[CH]CO1 | 78.1 |
| C-C | CN(C)C1C[CH]OC1 + [CH2]O | 84.7 |
| C-O | [CH2]C1CC(N(C)C)CO1 + [OH] (hydroxyl radical) | 97.1 |
| C-H | [CH2]N(C)C1COC(CO)C1 + [H] (hydrogen atom) | 93.2 |
| C-H | CN(C)[C]1COC(CO)C1 + [H] (hydrogen atom) | 91.7 |
| C-H | CN(C)C1[CH]OC(CO)C1 + [H] (hydrogen atom) | 95.5 |
| C-H | CN(C)C1CO[C](CO)C1 + [H] (hydrogen atom) | 94.0 |
| C-H | CN(C)C1COC([CH]O)C1 + [H] (hydrogen atom) | 95.4 |
| O-H | CN(C)C1COC(C[O])C1 + [H] (hydrogen atom) | 107.5 |
| C-H | CN(C)C1[CH]C(CO)OC1 + [H] (hydrogen atom) | 100.2 |

CN(C)C1COC(Cc2ccccc2)C1

| bond | radicals formed | bond dissociation enthalpy (kcal/mol) |
| --- | --- | --- |
| C-N | [CH3] (methyl radical) + C[N]C1COC(Cc2ccccc2)C1 | 78.4 |
| C-N | C[N]C + [CH]1COC(Cc2ccccc2)C1 | 78.6 |
| C-C | CN(C)C1C[CH]OC1 + [CH2]c1ccccc1 (benzyl radical) | 75.0 |
| C-C | [CH2]C1CC(N(C)C)CO1 + [c]1ccccc1 (phenyl radical) | 105.2 |
| C-H | [CH2]N(C)C1COC(Cc2ccccc2)C1 + [H] (hydrogen atom) | 93.3 |
| C-H | CN(C)[C]1COC(Cc2ccccc2)C1 + [H] (hydrogen atom) | 92.5 |
| C-H | CN(C)C1[CH]OC(Cc2ccccc2)C1 + [H] (hydrogen atom) | 94.7 |
| C-H | CN(C)C1CO[C](Cc2ccccc2)C1 + [H] (hydrogen atom) | 93.3 |
| C-H | CN(C)C1COC([CH]c2ccccc2)C1 + [H] (hydrogen atom) | 90.5 |
| C-H | CN(C)C1COC(Cc2[c]cccc2)C1 + [H] (hydrogen atom) | 112.1 |
| C-H | CN(C)C1COC(Cc2c[c]ccc2)C1 + [H] (hydrogen atom) | 112.4 |
| C-H | CN(C)C1COC(Cc2cc[c]cc2)C1 + [H] (hydrogen atom) | 112.7 |
| C-H | CN(C)C1[CH]C(Cc2ccccc2)OC1 + [H] (hydrogen atom) | 100.1 |

CN(C)C1COC(Cl)C1

| bond | radicals formed | bond dissociation enthalpy (kcal/mol) |
| --- | --- | --- |
| C-N | [CH3] (methyl radical) + C[N]C1COC(Cl)C1 | 78.5 |
| C-N | C[N]C + ClC1C[CH]CO1 | 78.0 |
| C-Cl | CN(C)C1C[CH]OC1 + [Cl] (chlorine atom) | 83.6 |
| C-H | [CH2]N(C)C1COC(Cl)C1 + [H] (hydrogen atom) | 93.1 |
| C-H | CN(C)[C]1COC(Cl)C1 + [H] (hydrogen atom) | 91.8 |
| C-H | CN(C)C1[CH]OC(Cl)C1 + [H] (hydrogen atom) | 96.7 |
| C-H | CN(C)C1CO[C](Cl)C1 + [H] (hydrogen atom) | 96.4 |
| C-H | CN(C)C1[CH]C(Cl)OC1 + [H] (hydrogen atom) | 98.4 |

CN(C)C1COC(F)C1

| bond | radicals formed | bond dissociation enthalpy (kcal/mol) |
| --- | --- | --- |
| C-N | [CH3] (methyl radical) + C[N]C1COC(F)C1 | 78.7 |
| C-N | C[N]C + FC1C[CH]CO1 | 78.1 |
| C-F | CN(C)C1C[CH]OC1 + [F] (fluorine atom) | 117.6 |
| C-H | [CH2]N(C)C1COC(F)C1 + [H] (hydrogen atom) | 94.0 |
| C-H | CN(C)[C]1COC(F)C1 + [H] (hydrogen atom) | 92.0 |
| C-H | CN(C)C1[CH]OC(F)C1 + [H] (hydrogen atom) | 96.8 |
| C-H | CN(C)C1CO[C](F)C1 + [H] (hydrogen atom) | 100.3 |
| C-H | CN(C)C1[CH]C(F)OC1 + [H] (hydrogen atom) | 101.1 |

CN(C)C1COC(N)C1

| bond | radicals formed | bond dissociation enthalpy (kcal/mol) |
| --- | --- | --- |
| C-N | [CH3] (methyl radical) + C[N]C1COC(N)C1 | 77.3 |
| C-N | C[N]C + NC1C[CH]CO1 | 77.7 |
| C-N | CN(C)C1C[CH]OC1 + [NH2] (amino radical) | 87.7 |
| C-H | [CH2]N(C)C1COC(N)C1 + [H] (hydrogen atom) | 92.5 |
| C-H | CN(C)[C]1COC(N)C1 + [H] (hydrogen atom) | 91.3 |
| C-H | CN(C)C1[CH]OC(N)C1 + [H] (hydrogen atom) | 93.9 |
| C-H | CN(C)C1CO[C](N)C1 + [H] (hydrogen atom) | 93.9 |
| N-H | CN(C)C1COC([NH])C1 + [H] (hydrogen atom) | 102.3 |
| C-H | CN(C)C1[CH]C(N)OC1 + [H] (hydrogen atom) | 99.5 |

CN(C)C1COC(N[N+](=O)[O-])C1

| bond | radicals formed | bond dissociation enthalpy (kcal/mol) |
| --- | --- | --- |
| C-N | [CH3] (methyl radical) + C[N]C1COC(N[N+](=O)[O-])C1 | 78.8 |
| C-N | C[N]C + O=[N+]([O-])NC1C[CH]CO1 | 78.1 |
| C-N | CN(C)C1C[CH]OC1 + [NH][N+](=O)[O-] | 89.9 |
| C-H | [CH2]N(C)C1COC(N[N+](=O)[O-])C1 + [H] (hydrogen atom) | 93.7 |
| C-H | CN(C)[C]1COC(N[N+](=O)[O-])C1 + [H] (hydrogen atom) | 91.8 |
| C-H | CN(C)C1[CH]OC(N[N+](=O)[O-])C1 + [H] (hydrogen atom) | 95.6 |
| C-H | CN(C)C1CO[C](N[N+](=O)[O-])C1 + [H] (hydrogen atom) | 92.7 |
| N-H | CN(C)C1COC([N][N+](=O)[O-])C1 + [H] (hydrogen atom) | 101.1 |
| C-H | CN(C)C1[CH]C(N[N+](=O)[O-])OC1 + [H] (hydrogen atom) | 100.0 |
| N-N | CN(C)C1COC([NH])C1 + O=[N+][O-] | 49.9 |

CN(C)C1COC(OS(=O)(=O)O)C1

| bond | radicals formed | bond dissociation enthalpy (kcal/mol) |
| --- | --- | --- |
| C-N | [CH3] (methyl radical) + C[N]C1COC(OS(=O)(=O)O)C1 | 79.0 |
| C-N | C[N]C + O=S(=O)(O)OC1C[CH]CO1 | 78.6 |
| C-O | CN(C)C1C[CH]OC1 + [O]S(=O)(=O)O | 95.9 |
| O-S | CN(C)C1COC([O])C1 + O=[S](=O)O | 86.7 |
| O-S | CN(C)C1COC(O[S](=O)=O)C1 + [OH] (hydroxyl radical) | 95.1 |
| C-H | [CH2]N(C)C1COC(OS(=O)(=O)O)C1 + [H] (hydrogen atom) | 93.4 |
| C-H | CN(C)[C]1COC(OS(=O)(=O)O)C1 + [H] (hydrogen atom) | 91.9 |
| C-H | CN(C)C1[CH]OC(OS(=O)(=O)O)C1 + [H] (hydrogen atom) | 97.8 |
| C-H | CN(C)C1CO[C](OS(=O)(=O)O)C1 + [H] (hydrogen atom) | 99.8 |
| O-H | CN(C)C1COC(OS([O])(=O)=O)C1 + [H] (hydrogen atom) | 111.8 |
| C-H | CN(C)C1[CH]C(OS(=O)(=O)O)OC1 + [H] (hydrogen atom) | 102.1 |

COC(=O)C1CC(C(=O)O)CO1

| bond | radicals formed | bond dissociation enthalpy (kcal/mol) |
| --- | --- | --- |
| C-O | C[O] (methoxy radical) + O=[C]C1CC(C(=O)O)CO1 | 100.6 |
| C-C | CO[C]=O + O=C(O)C1C[CH]OC1 | 87.9 |
| C-C | COC(=O)C1C[CH]CO1 + O=[C]O | 90.9 |
| C-O | COC(=O)C1CC([C]=O)CO1 + [OH] (hydroxyl radical) | 110.3 |
| C-H | [CH2]OC(=O)C1CC(C(=O)O)CO1 + [H] (hydrogen atom) | 100.1 |
| C-H | COC(=O)[C]1CC(C(=O)O)CO1 + [H] (hydrogen atom) | 85.9 |
| C-H | COC(=O)C1[CH]C(C(=O)O)CO1 + [H] (hydrogen atom) | 100.3 |
| C-H | COC(=O)C1C[C](C(=O)O)CO1 + [H] (hydrogen atom) | 91.4 |
| O-H | COC(=O)C1CC(C([O])=O)CO1 + [H] (hydrogen atom) | 110.3 |
| C-H | COC(=O)C1CC(C(=O)O)[CH]O1 + [H] (hydrogen atom) | 95.0 |